Proton affinities (calculated, gas phase, 298.15 K, ±0.5 kcal/mol):

CC(C)c1ccc(Cl)c(C#N)c1C(F)C(=O)c1nsc(Cl)n1:

ion formed,atom,proton affinity (kcal/mol)
CC(C)c1ccc(Cl)c(C#N)c1C(F)C(=O)c1nsc(Cl)[nH+]1,N,210.8
CC(C)c1ccc(Cl)c(C#N)c1C(F)C(=O)c1nc(Cl)s[nH+]1,N,207.6
CC(C)c1ccc(Cl)c(C#[NH+])c1C(F)C(=O)c1nsc(Cl)n1,N,199.2
CC(C)c1ccc(Cl)c(C#N)c1C(F)C(=[OH+])c1nsc(Cl)n1,O,196.7

CC(=O)OCCCC1CC1:

ion formed,atom,proton affinity (kcal/mol)
CC(=[OH+])OCCCC1CC1,O,201.5
CC(=O)[OH+]CCCC1CC1,O,190.2

N=C(N)CCc1ccccc1:

ion formed,atom,proton affinity (kcal/mol)
NC(=[NH2+])CCc1ccccc1,N,238.7